## Calculated torsional energies (isolated molecules, the rest relaxed at each angle, atoms numbered as in the SMILES, hydrogens last, from a machine-learned potential, ±0.1 kcal/mol)

### FC(F)(F)[C@H]1CC[C@@H](c2ccc(Cl)cc2)CC1

C7-C8-C9-C10 angle (degrees): energy (kcal/mol)
0: 1.3
30: 0.6
60: 0.0
90: 0.5
120: 1.1
150: 2.7
180: 1.4
210: 0.6
240: 0.0
270: 0.5
300: 1.1
330: 2.7

### S=C=NCS

C2-N3-C4-S5 angle (degrees): energy (kcal/mol)
0: 0.0
30: 0.0
60: 0.1
90: 0.4
120: 0.9
150: 1.3
180: 1.5
210: 1.3
240: 0.9
270: 0.4
300: 0.1
330: 0.0

### C=C(C)[C@@H]1CCO1

C1-C2-C4-C5 angle (degrees): energy (kcal/mol)
0: 1.7
30: 3.4
60: 2.6
90: 0.4
120: 0.5
150: 3.5
180: 3.7
210: 1.1
240: 0.3
270: 1.5
300: 2.5
330: 0.9